## Calculated effects of one substituent (isolated molecules, 298.15 K, ±0.02 eV)

### Bond dissociation enthalpy

substituent: molecule; product; bond dissociation enthalpy (eV)
methoxycarbonyl: COC(=O)COCOc1ccccc1; [CH2]C(=O)OC + [O]COc1ccccc1; 3.469
mercapto: SCOCOc1ccccc1; [CH2]S + [O]COc1ccccc1; 3.494
dihydroxyboryl: OB(O)COCOc1ccccc1; [CH2]B(O)O + [O]COc1ccccc1; 3.529
H: COCOc1ccccc1; [CH3] + [O]COc1ccccc1; 3.646
chloro: ClCOCOc1ccccc1; [CH2]Cl + [O]COc1ccccc1; 3.728
carboxymethyl: O=C(O)CCOCOc1ccccc1; [CH2]CC(=O)O + [O]COc1ccccc1; 3.742
phenoxy: c1ccc(OCOCOc2ccccc2)cc1; [CH2]Oc1ccccc1 + [O]COc1ccccc1; 3.859

### Deprotonation enthalpy

substituent: molecule; product; deprotonation enthalpy (eV)
2-furyl: O=C(O)N(C(=O)O)c1ccco1; O=C([O-])N(C(=O)O)c1ccco1; 13.583
propargyl: C#CCN(C(=O)O)C(=O)O; C#CCN(C(=O)[O-])C(=O)O; 13.632
tert-butyl: CC(C)(C)N(C(=O)O)C(=O)O; CC(C)(C)N(C(=O)[O-])C(=O)O; 13.733
H: O=C(O)NC(=O)O; O=C([O-])NC(=O)O; 13.746
ethyl: CCN(C(=O)O)C(=O)O; CCN(C(=O)[O-])C(=O)O; 13.766
dimethylamino: CN(C)N(C(=O)O)C(=O)O; CN(C)N(C(=O)[O-])C(=O)O; 14.031